## Reaction enthalpies from bond strengths, computed (gas phase, 298.15 K, bond dissociation enthalpies in kcal/mol, from a machine-learned potential, ±0.5 kcal/mol)

NCN=CC=CBr + N (ammonia) → NC=NCN + C=CBr: ΔH 2.5 kcal/mol
  broken: C-C in NCN=CC=CBr 102.9, N-H in N (ammonia) 107.2
  formed: C-N in NC=NCN 97.5, C-H in C=CBr 110.1